Computed heats of reaction (gas phase, 298.15 K, ±0.03 eV):

reaction	type	heat of reaction (eV)	ΔG (eV)
C=CCCC(N)=S + ClCl -> C=CCC(Cl)C(N)=S + Cl	chlorination of a saturated carbon	-1.316	-1.276
CCC1CCCC(N(C)C)O1 + ClCl -> CCC1CCC(Cl)C(N(C)C)O1 + Cl	chlorination of a saturated carbon	-1.289	-1.269
CC(C)c1nc(Br)co1 + O[N+](=O)[O-] -> CC(C)c1nc(Br)c([N+](=O)[O-])o1 + O	nitration of the aromatic ring with nitric acid	-0.926	-0.868
COC(Cl)CO -> COC=CO + Cl	loss of hydrogen chloride	0.674	0.197